## Computed acidities (gas phase, 298.15 K, from a machine-learned potential, ±0.5 kcal/mol)

### CC(=O)NCOCCN

ion formed: atom | deprotonation enthalpy (kcal/mol)
CC(=O)[N-]COCCN: N | 352.4
[CH2-]C(=O)NCOCCN: C | 367.6

### CC(=O)NCOCCO

CC(=O)[N-]COCCO: N | 348.5
[CH2-]C(=O)NCOCCO: C | 368.1

### CC(=O)NCOCCc1ccccc1

CC(=O)[N-]COCCc1ccccc1: N | 353.8
[CH2-]C(=O)NCOCCc1ccccc1: C | 370.0

### CC(=O)NCOCF

CC(=O)[N-]COCF: N | 351.6
[CH2-]C(=O)NCOCF: C | 369.0

### CC(=O)NCOCN

CC(=O)[N-]COCN: N | 353.5
[CH2-]C(=O)NCOCN: C | 366.0

### CC(=O)NCOCN(C)C

CC(=O)[N-]COCN(C)C: N | 355.8
[CH2-]C(=O)NCOCN(C)C: C | 370.3

### CC(=O)NCOCc1ccccc1

CC(=O)[N-]COCc1ccccc1: N | 354.5
[CH2-]C(=O)NCOCc1ccccc1: C | 368.6

### CC(=O)OCOCBr

[CH2-]C(=O)OCOCBr: C | 358.4

### CC(=O)OCOCC#N

[CH2-]C(=O)OCOCC#N: C | 357.0
CC(=O)OCO[CH-]C#N: C | 367.5

### CC(=O)OCOCC(C)(C)C

[CH2-]C(=O)OCOCC(C)(C)C: C | 365.5